Conformers, calculated (gas phase, atoms numbered as in the SMILES, hydrogens last, ±0.004 eV):

O/N=C/[C@@H]1CCC[C@H](O)N1:

{"conformer": "1", "shape": "H11-O1-N2-C3 180°; N2-C3-C4-C5 -121°; C7-C8-O9-H21 -67°; C3 on C4 equatorial; O9 on C8 equatorial", "delta_e_ev": 0.000}
{"conformer": "2", "shape": "H11-O1-N2-C3 -179°; N2-C3-C4-C5 -8°; C7-C8-O9-H21 -64°; C3 on C4 equatorial; O9 on C8 equatorial", "delta_e_ev": 0.076}
{"conformer": "3", "shape": "H11-O1-N2-C3 179°; N2-C3-C4-C5 -110°; C7-C8-O9-H21 -173°; C3 on C4 equatorial; O9 on C8 equatorial", "delta_e_ev": 0.079}
{"conformer": "4", "shape": "H11-O1-N2-C3 180°; N2-C3-C4-C5 -119°; C7-C8-O9-H21 72°; C3 on C4 equatorial; O9 on C8 equatorial", "delta_e_ev": 0.124}

O/N=C\[C@@H]1CCC[C@H](O)N1:

{"conformer": "1", "shape": "H11-O1-N2-C3 -178°; N2-C3-C4-C5 -83°; C7-C8-O9-H21 -67°; C3 on C4 equatorial; O9 on C8 equatorial", "delta_e_ev": 0.000}
{"conformer": "2", "shape": "H11-O1-N2-C3 176°; N2-C3-C4-C5 -167°; C7-C8-O9-H21 -175°; C3 on C4 axial; O9 on C8 axial", "delta_e_ev": 0.032}
{"conformer": "3", "shape": "H11-O1-N2-C3 179°; N2-C3-C4-C5 70°; C7-C8-O9-H21 -172°; C3 on C4 equatorial; O9 on C8 equatorial; hydrogen bond N10-H···O1 2.17 Å", "delta_e_ev": 0.092}
{"conformer": "4", "shape": "H11-O1-N2-C3 179°; N2-C3-C4-C5 -164°; C7-C8-O9-H21 63°; C3 on C4 axial; O9 on C8 axial", "delta_e_ev": 0.097}
{"conformer": "5", "shape": "H11-O1-N2-C3 15°; N2-C3-C4-C5 78°; C7-C8-O9-H21 -60°; C3 on C4 equatorial; O9 on C8 equatorial; hydrogen bond O1-H···N10 1.83 Å", "delta_e_ev": 0.112}

O/N=C/[C@@H]1CCC[C@@H](S[C@@H]2CCCSC2)C1:

{"conformer": "1", "shape": "H17-O1-N2-C3 180°; N2-C3-C4-C5 121°; C7-C8-S9-C10 -162°; C8-S9-C10-C11 -162°; C3 on C4 equatorial; S9 on C8 axial; S9 on C10 equatorial", "delta_e_ev": 0.000}
{"conformer": "2", "shape": "H17-O1-N2-C3 -180°; N2-C3-C4-C5 119°; C7-C8-S9-C10 -55°; C8-S9-C10-C11 -59°; C3 on C4 equatorial; S9 on C8 axial; S9 on C10 equatorial", "delta_e_ev": 0.029}
{"conformer": "3", "shape": "H17-O1-N2-C3 180°; N2-C3-C4-C5 3°; C7-C8-S9-C10 -75°; C8-S9-C10-C11 -75°; C3 on C4 equatorial; S9 on C8 axial; S9 on C10 equatorial", "delta_e_ev": 0.043}
{"conformer": "4", "shape": "H17-O1-N2-C3 -180°; N2-C3-C4-C5 124°; C7-C8-S9-C10 -174°; C8-S9-C10-C11 40°; C3 on C4 equatorial; S9 on C8 axial; S9 on C10 equatorial", "delta_e_ev": 0.070}
{"conformer": "5", "shape": "H17-O1-N2-C3 -180°; N2-C3-C4-C5 120°; C7-C8-S9-C10 -65°; C8-S9-C10-C11 89°; C3 on C4 equatorial; S9 on C8 axial; S9 on C10 equatorial", "delta_e_ev": 0.113}

O/N=C/[C@@H]1CCC[C@H](S[C@H]2CCCSC2)C1:

{"conformer": "1", "shape": "H17-O1-N2-C3 -180°; N2-C3-C4-C5 121°; C7-C8-S9-C10 161°; C8-S9-C10-C11 160°; C3 on C4 equatorial; S9 on C8 equatorial; S9 on C10 equatorial", "delta_e_ev": 0.000}
{"conformer": "2", "shape": "H17-O1-N2-C3 -180°; N2-C3-C4-C5 2°; C7-C8-S9-C10 -70°; C8-S9-C10-C11 137°; C3 on C4 equatorial; S9 on C8 equatorial; S9 on C10 equatorial", "delta_e_ev": 0.044}
{"conformer": "3", "shape": "H17-O1-N2-C3 -180°; N2-C3-C4-C5 -120°; C7-C8-S9-C10 170°; C8-S9-C10-C11 -39°; C3 on C4 equatorial; S9 on C8 equatorial; S9 on C10 equatorial", "delta_e_ev": 0.058}
{"conformer": "4", "shape": "H17-O1-N2-C3 -180°; N2-C3-C4-C5 120°; C7-C8-S9-C10 100°; C8-S9-C10-C11 -57°; C3 on C4 equatorial; S9 on C8 equatorial; S9 on C10 equatorial", "delta_e_ev": 0.074}
{"conformer": "5", "shape": "H17-O1-N2-C3 180°; N2-C3-C4-C5 -119°; C7-C8-S9-C10 67°; C8-S9-C10-C11 -90°; C3 on C4 equatorial; S9 on C8 equatorial; S9 on C10 equatorial", "delta_e_ev": 0.092}

O/N=C/[C@@H]1CCC[C@@H]1O:

{"conformer": "1", "shape": "H10-O1-N2-C3 -178°; N2-C3-C4-C5 119°; C7-C8-O9-H20 -172°; hydrogen bond O9-H···N2 2.11 Å", "delta_e_ev": 0.000}
{"conformer": "2", "shape": "H10-O1-N2-C3 180°; N2-C3-C4-C5 -120°; C7-C8-O9-H20 63°", "delta_e_ev": 0.063}
{"conformer": "3", "shape": "H10-O1-N2-C3 -179°; N2-C3-C4-C5 115°; C7-C8-O9-H20 -66°; hydrogen bond O9-H···N2 2.08 Å", "delta_e_ev": 0.069}

O/N=C/[C@@H]1CCC[C@@]23CCC[C@@H]2OCS[C@H]3CC1:

{"conformer": "1", "shape": "H19-O1-N2-C3 -180°; N2-C3-C4-C5 -119°; C7 on C8 equatorial; C9 on C8 axial; C11 on C12 equatorial; C17 on C16 axial", "delta_e_ev": 0.000}
{"conformer": "2", "shape": "H19-O1-N2-C3 -180°; N2-C3-C4-C5 5°; C7 on C8 equatorial; C9 on C8 axial; C11 on C12 equatorial; C17 on C16 axial", "delta_e_ev": 0.058}
{"conformer": "3", "shape": "H19-O1-N2-C3 -180°; N2-C3-C4-C5 125°; C7 on C8 equatorial; C9 on C8 axial; C11 on C12 equatorial; C17 on C16 axial", "delta_e_ev": 0.063}
{"conformer": "4", "shape": "H19-O1-N2-C3 180°; N2-C3-C4-C5 -115°; C7 on C8 equatorial; C9 on C8 axial; C11 on C12 equatorial; C17 on C16 axial", "delta_e_ev": 0.103}